Heats of reaction, computed (isolated molecules, 298.15 K, ±3 kJ/mol)

reaction,type,ΔH (kJ/mol),ΔG (kJ/mol)
CC#CCC(N)(C#N)CF + C = C#CC + CCC(N)(C#N)CF,exchange of groups with methane,24,23
CC#CCC(N)(C#N)Cc1ccccc1 + O[N+](=O)[O-] = CC#CCC(N)(C#N)Cc1cccc([N+](=O)[O-])c1 + O,nitration of the aromatic ring with nitric acid,-126,-119